Reaction enthalpies from bond strengths (computed, isolated molecules, 298.15 K, bond dissociation enthalpies in kcal/mol, ±0.5 kcal/mol)

CC(=O)CNC(=O)C(N)Cl + N → CN + NC(Cl)C(=O)NCC=O: ΔH 19.1 kcal/mol
  broken: C-C in CC(=O)CNC(=O)C(N)Cl 88.1, N-H in N 107.2
  formed: C-N in CN 84.2, C-H in NC(Cl)C(=O)NCC=O 92.0

CC(=O)CNC(=O)C(N)NC(C)=O + Cl → CC(=O)CNC(=O)C(N)(Cl)NC(C)=O + [H][H]: ΔH 16.9 kcal/mol
  broken: C-H in CC(=O)CNC(=O)C(N)NC(C)=O 81.8, Cl-H in Cl 103.0
  formed: C-Cl in CC(=O)CNC(=O)C(N)(Cl)NC(C)=O 63.8, H-H in [H][H] 104.1

CC(=O)CNC(=O)C(N)S + F → NC(S)C(=O)NCF + CC=O: ΔH 16.3 kcal/mol
  broken: C-C in CC(=O)CNC(=O)C(N)S 77.5, F-H in F 136.3
  formed: C-F in NC(S)C(=O)NCF 108.4, C-H in CC=O 89.1

CC(=O)CNC(=O)C(N)c1ccccc1 + N → CC(=O)CNC(N)=O + NCc1ccccc1: ΔH 0.2 kcal/mol
  broken: C-C in CC(=O)CNC(=O)C(N)c1ccccc1 70.7, N-H in N 107.2
  formed: C-N in CC(=O)CNC(N)=O 97.5, C-H in NCc1ccccc1 80.2

CC(=O)CNC(=O)CN + CCl → C + CC(=O)CNC(=O)C(N)Cl: ΔH -7.8 kcal/mol
  broken: H-C in CC(=O)CNC(=O)CN 82.4, C-Cl in CCl 83.6
  formed: H-C in C 104.7, C-Cl in CC(=O)CNC(=O)C(N)Cl 69.1